# Calculated isomers (isolated molecules, 298.15 K)

## C7H8N4O3S (±0.011 eV)

| isomer | ΔH relative to the lowest isomer listed (eV) |
| --- | --- |
| C=C(NC(C)=O)c1nsc(O/C=N\O)n1 | 0.000 |
| C=C(NC(C)=O)c1nsc(O/C=N/O)n1 | 0.015 |

## C5H13N3 (±0.008 eV)

| isomer | ΔH relative to the lowest isomer listed (eV) |
| --- | --- |
| CN(C)C/C=N/CN | 0.000 |
| CN(C)C/C=N\CN | 0.131 |

## C8H12O2 (±0.02 eV)

| isomer | ΔH relative to the lowest isomer listed (eV) |
| --- | --- |
| C=CCCC(=O)/C=C/CO | 0.000 |
| CO/C=C/C(=O)CC1CC1 | 0.440 |